# Computed vibrations of COCC(=O)/C=C/CC#N, C7H9NO2 (gas phase, harmonic)

Harmonic vibrations (cm^-1): 25, 45, 70, 93, 139, 149, 202, 231, 242, 334, 355, 373, 488, 569, 608, 663, 784, 870, 931, 969, 1023, 1023, 1026, 1043, 1150, 1189, 1201, 1242, 1243, 1260, 1308, 1338, 1374, 1398, 1465, 1476, 1496, 1502, 1518, 1685, 1756, 2305, 2992, 3003, 3031, 3052, 3062, 3088, 3152, 3174, 3215
Zero-point energy: 94.3 kcal/mol
Entropy at 298.15 K (vibrations below 60 cm^-1 counted as 60): 443.3 J/(mol K)
Rotational constants (GHz): 1.808, 0.731, 0.525